Reaction thermochemistry, computed (isolated molecules, 298.15 K, ±1.2 kcal/mol)

| reaction | type | reaction enthalpy (kcal/mol) |
| --- | --- | --- |
| C#Cc1c(C(=O)Nc2ccc3nc[nH]c3c2)ccn1C(F)(F)F + methane, C = acetylene, C#C + Cc1c(C(=O)Nc2ccc3nc[nH]c3c2)ccn1C(F)(F)F | exchange of groups with methane | 6.7 |
| C#Cc1c(C(=O)Nc2ccc3nc[nH]c3c2)ccn1C(F)(F)F + chlorine, ClCl = C#Cc1c(C(=O)Nc2cc(Cl)c3nc[nH]c3c2)ccn1C(F)(F)F + hydrogen chloride, Cl | chlorination of the aromatic ring | -28.2 |
| C#Cc1c(C(=O)Nc2ccc3nc[nH]c3c2)ccn1C(F)(F)F + hydrogen, [H][H] = C=Cc1c(C(=O)Nc2ccc3nc[nH]c3c2)ccn1C(F)(F)F | hydrogenation of the C#C bond to C=C | -38.6 |
| C#Cc1c(C(=O)Nc2ccc3nc[nH]c3c2)ccn1C(F)(F)F + water, O = C#Cc1c(C(=O)O)ccn1C(F)(F)F + Nc1ccc2nc[nH]c2c1 | hydrolysis of the C(=O)-N bond | 6.2 |